**Computed bonds broken and formed (gas phase, 298.15 K, bond dissociation enthalpies in kcal/mol, from a machine-learned potential, ±0.5 kcal/mol)**

CSCc1ccc(N)cc1 + C (methane) -> CCSC + Nc1ccccc1 (aniline): ΔH 5.9 kcal/mol
  broken: C-C in CSCc1ccc(N)cc1 96.7, C-H in C (methane) 104.7
  formed: C-C in CCSC 81.9, C-H in Nc1ccccc1 (aniline) 113.6